Electron affinities of radicals (computed, isolated molecules, 298.15 K, ±0.5 kcal/mol)

radical	anion	electron affinity (kcal/mol)
C=CCS[CH]C#N	C=CCS[CH-]C#N	43.8
CCC=C([N]C(C)=O)C1CC1	CCC=C([N-]C(C)=O)C1CC1	52.7
[CH2]C(=O)NC(=CCC)C1CC1	[CH2-]C(=O)NC(=CCC)C1CC1	40.5